Bond lengths and angles, calculated (gas phase, atoms numbered as in the SMILES, hydrogens last)

CCO[C@H]1C[C@H](C[C@H](C)c2ccco2)N[C@@H](C(F)F)S1

| bond | length (Å) |
| --- | --- |
| C1-C2 | 1.508 |
| C2-O3 | 1.422 |
| O3-C4 | 1.405 |
| C4-C5 | 1.518 |
| C5-C6 | 1.522 |
| C6-C7 | 1.522 |
| C7-C8 | 1.533 |
| C8-C9 | 1.529 |
| C8-C10 | 1.490 |
| C10:C11 | 1.357 |
| C11:C12 | 1.434 |
| C12:C13 | 1.353 |
| C13:O14 | 1.362 |
| C6-N15 | 1.467 |
| N15-C16 | 1.447 |
| C16-C17 | 1.525 |
| C17-F18 | 1.367 |
| C17-F19 | 1.356 |
| C16-S20 | 1.810 |
| S20-C4 | 1.824 |
| O14:C10 | 1.365 |

| angle | value (degrees) |
| --- | --- |
| C1-C2-O3 | 107.8 |
| C2-O3-C4 | 114.1 |
| O3-C4-C5 | 107.4 |
| O3-C4-S20 | 113.9 |
| C5-C4-S20 | 111.5 |
| C4-C5-C6 | 113.0 |
| C5-C6-C7 | 111.8 |
| C5-C6-N15 | 109.3 |
| C7-C6-N15 | 107.6 |
| C6-C7-C8 | 114.8 |
| C7-C8-C9 | 110.2 |
| C7-C8-C10 | 111.0 |
| C9-C8-C10 | 111.5 |
| C8-C10-C11 | 133.7 |

CCO[C@H]1C[C@H](C[C@@H](C)c2ccco2)N[C@H](C(F)F)S1

| bond | length (Å) |
| --- | --- |
| C1-C2 | 1.515 |
| C2-O3 | 1.425 |
| O3-C4 | 1.405 |
| C4-C5 | 1.520 |
| C5-C6 | 1.530 |
| C6-C7 | 1.528 |
| C7-C8 | 1.537 |
| C8-C9 | 1.529 |
| C8-C10 | 1.489 |
| C10:C11 | 1.359 |
| C11:C12 | 1.434 |
| C12:C13 | 1.353 |
| C13:O14 | 1.361 |
| C6-N15 | 1.466 |
| N15-C16 | 1.436 |
| C16-C17 | 1.512 |
| C17-F18 | 1.358 |
| C17-F19 | 1.355 |
| C16-S20 | 1.837 |
| S20-C4 | 1.828 |
| O14:C10 | 1.364 |

| angle | value (degrees) |
| --- | --- |
| C1-C2-O3 | 112.1 |
| C2-O3-C4 | 114.5 |
| O3-C4-C5 | 107.4 |
| O3-C4-S20 | 113.0 |
| C5-C4-S20 | 111.5 |
| C4-C5-C6 | 112.8 |
| C5-C6-C7 | 112.4 |
| C5-C6-N15 | 113.0 |
| C7-C6-N15 | 111.2 |
| C6-C7-C8 | 117.5 |
| C7-C8-C9 | 109.6 |
| C7-C8-C10 | 112.3 |
| C9-C8-C10 | 111.0 |
| C8-C10-C11 | 133.5 |